# Proton affinities (calculated, isolated molecules, 298.15 K, ±2 kJ/mol)

## NCC(CO)CO

ion formed,atom,proton affinity (kJ/mol)
[NH3+]CC(CO)CO,N,973.9

## C#CCC=CCC(=O)O

ion formed,atom,proton affinity (kJ/mol)
C#CCC=CCC(O)=[OH+],O,842.5
C#CCC=CCC(=O)[OH2+],O,764.4

## CN(C)c1ccc2nc([N+](=O)[O-])[nH]c2c1

ion formed,atom,proton affinity (kJ/mol)
CN(C)c1ccc2[nH+]c([N+](=O)[O-])[nH]c2c1,N,925.9
C[NH+](C)c1ccc2nc([N+](=O)[O-])[nH]c2c1,N,914.2

## COC(=O)N1CCC(N)C1

ion formed,atom,proton affinity (kJ/mol)
COC(=O)N1CCC([NH3+])C1,N,912.9
COC(=[OH+])N1CCC(N)C1,O,905.8
C[OH+]C(=O)N1CCC(N)C1,O,791.3

## CCN(C)C(=O)CS(C)(=O)=O

ion formed,atom,proton affinity (kJ/mol)
CCN(C)C(=[OH+])CS(C)(=O)=O,O,908.7

## C#CC(C)CNC(C)=O

ion formed,atom,proton affinity (kJ/mol)
C#CC(C)CNC(C)=[OH+],O,904.1